**Tautomers (calculated, isolated molecules, 298.15 K, from a machine-learned potential, ±0.02 eV)**

{"tautomer_a": "C=C(O)Nc1cncc(OC(C)=O)c1", "tautomer_b": "CC(=O)Nc1cncc(OC(C)=O)c1", "delta_h_a_to_b_ev": -1.021, "delta_g_a_to_b_ev": -1.046, "b_at_equilibrium": ">99"}
{"tautomer_a": "C=C(O)Oc1cncc(NC(C)=O)c1", "tautomer_b": "CC(=O)Nc1cncc(OC(C)=O)c1", "delta_h_a_to_b_ev": -1.067, "delta_g_a_to_b_ev": -1.085, "b_at_equilibrium": ">99"}
{"tautomer_a": "C=C(O)Oc1cncc(N=C(C)O)c1", "tautomer_b": "CC(=O)Nc1cncc(OC(C)=O)c1", "delta_h_a_to_b_ev": -1.494, "delta_g_a_to_b_ev": -1.537, "b_at_equilibrium": ">99"}
{"tautomer_a": "CC(=O)Oc1cncc(N=C(C)O)c1", "tautomer_b": "CC(=O)Nc1cncc(OC(C)=O)c1", "delta_h_a_to_b_ev": -0.398, "delta_g_a_to_b_ev": -0.415, "b_at_equilibrium": ">99"}
{"tautomer_a": "CCCC=CC(=O)C=CO", "tautomer_b": "CCCC=CC(=O)CC=O", "delta_h_a_to_b_ev": 0.194, "delta_g_a_to_b_ev": 0.144, "b_at_equilibrium": "<1"}
{"tautomer_a": "CCC=CC=C(O)CC=O", "tautomer_b": "CCCC=CC(=O)CC=O", "delta_h_a_to_b_ev": -0.272, "delta_g_a_to_b_ev": -0.293, "b_at_equilibrium": ">99"}
{"tautomer_a": "CCC=CCC(=O)CC=O", "tautomer_b": "CCCC=CC(=O)CC=O", "delta_h_a_to_b_ev": -0.075, "delta_g_a_to_b_ev": -0.084, "b_at_equilibrium": 96}
{"tautomer_a": "CCC=CCC(=O)C=CO", "tautomer_b": "CCCC=CC(=O)CC=O", "delta_h_a_to_b_ev": 0.084, "delta_g_a_to_b_ev": 0.025, "b_at_equilibrium": 27}